**Spring of single atoms of O, O25, computed**

Start (Å):
O (1.94, 0.00, 0.08); O (1.51, 1.05, 0.18); O (0.58, 1.93, 0.57); O (-0.68, 1.76, 0.79); O (-1.61, 1.00, 1.04); O (-1.93, -0.17, 1.24); O (-1.34, -1.29, 1.54); O (-0.26, -1.87, 1.75); O (0.70, -1.70, 2.03); O (1.54, -0.77, 2.43); O (1.90, 0.29, 2.51); O (1.31, 1.44, 2.86); O (0.23, 1.91, 3.14); O (-0.95, 1.57, 3.36); O (-1.69, 0.78, 3.59); O (-1.84, -0.49, 3.85); O (-1.16, -1.48, 3.97); O (-0.03, -1.89, 4.45); O (1.07, -1.49, 4.74); O (1.82, -0.51, 4.80); O (1.78, 0.54, 5.06); O (1.06, 1.52, 5.42); O (-0.06, 1.95, 5.58); O (-1.20, 1.47, 5.84); O (-1.94, 0.37, 6.07)

Relaxed: 2 O3, 9 O2 (oxygen) and O
Energy released: 1622 kcal/mol, ±2%

Relaxed positions (Å):
O 1.02 -0.79 -0.70
O 2.12 -0.31 -0.84
O 0.75 2.22 0.64
O -0.03 3.14 0.52
O -1.43 -0.09 1.08
O -2.46 -0.71 0.67
O -2.49 -1.97 0.89
O 0.02 -3.72 2.21
O 0.64 -3.11 1.37
O 1.42 -0.21 2.52
O 2.60 -0.04 2.35
O 2.14 2.90 3.57
O 1.53 3.93 3.38
O -1.77 2.51 3.22
O -0.85 1.78 3.49
O -2.35 -1.11 3.85
O -1.11 -1.32 3.96
O -0.71 -1.91 5.00
O 2.65 -2.08 5.05
O 2.39 -2.85 4.16
O 1.31 0.56 5.53
O 0.41 3.15 6.41
O -0.50 3.85 6.01
O -2.75 1.43 6.18
O -1.79 0.71 6.37

**Wheel of single atoms of F and Li, Li21F5**

Start (Å):
Li (4.80, 1.73, -0.08); Li (3.82, 3.10, -0.04); Li (2.58, 4.52, 0.01); Li (0.84, 4.88, -0.03); Li (-0.79, 4.89, 0.06); Li (-2.55, 4.38, 0.03); Li (-3.82, 3.22, -0.09); Li (-4.70, 1.64, -0.02); Li (-5.23, -0.11, 0.04); Li (-4.70, -1.71, -0.08); Li (-3.93, -3.20, -0.02); Li (-2.47, -4.29, 0.02); Li (-0.84, -4.91, 0.08); Li (0.82, -4.96, -0.04); Li (2.53, -4.46, -0.08); Li (3.77, -3.23, -0.02); Li (4.69, -1.66, -0.01); F (-3.28, -0.08, -0.16); F (-1.84, -0.03, -0.11); F (-0.02, 0.05, -0.01); F (1.75, 0.00, 0.00); F (3.52, -0.01, 0.10); Li (-0.00, -3.52, 0.08); Li (-0.07, -1.82, -0.06); Li (0.04, 1.65, 0.03); Li (-0.07, 3.38, 0.01)

Relaxed: Li21F5
Energy released: 57.8 eV, ±2%

Relaxed positions (Å):
Li 3.29 2.93 -0.48
Li 2.57 0.99 1.04
Li 2.40 4.08 2.46
Li 0.81 4.65 0.04
Li -0.75 4.77 2.80
Li -1.94 3.73 0.16
Li -2.58 1.44 2.15
Li -2.36 0.49 -0.77
Li -3.96 -1.89 -0.83
Li -1.84 -0.90 -2.73
Li -2.56 -1.79 1.71
Li -1.03 -3.16 -0.94
Li -2.98 -4.67 0.43
Li 0.08 -5.85 -0.26
Li 1.98 -2.90 -0.08
Li 0.09 -0.70 1.25
Li 3.40 -0.31 -1.23
F -3.33 -0.62 -1.82
F -0.79 -2.27 -2.45
F -0.73 0.28 -1.77
F 0.80 0.89 0.83
F 3.62 1.21 -0.39
Li -0.29 -3.72 1.73
Li 0.51 -1.15 -1.98
Li 0.23 1.51 -0.87
Li 0.19 2.41 1.63

Heated to 2200 K, 1.5 ps at each temperature: Li8F3, Li4F, Li2F, Li2 and 5 Li